Effects of one substituent (calculated, isolated molecules, 298.15 K, machine-learned potential, ±0.02 eV)

**Bond dissociation enthalpy**

{"substituent": "ethyl", "molecule": "CCc1nc(C(N)=O)c[nH]1", "product": "CCc1nc(C(N)=O)[c][nH]1 + [H]", "bond_dissociation_enthalpy_ev": 5.289}
{"substituent": "ethynyl", "molecule": "C#Cc1nc(C(N)=O)c[nH]1", "product": "C#Cc1nc(C(N)=O)[c][nH]1 + [H]", "bond_dissociation_enthalpy_ev": 5.299}
{"substituent": "methoxycarbonyl", "molecule": "COC(=O)c1nc(C(N)=O)c[nH]1", "product": "COC(=O)c1nc(C(N)=O)[c][nH]1 + [H]", "bond_dissociation_enthalpy_ev": 5.306}
{"substituent": "methylsulfonyl", "molecule": "CS(=O)(=O)c1nc(C(N)=O)c[nH]1", "product": "CS(=O)(=O)c1nc(C(N)=O)[c][nH]1 + [H]", "bond_dissociation_enthalpy_ev": 5.319}
{"substituent": "cyclopropyl", "molecule": "NC(=O)c1c[nH]c(C2CC2)n1", "product": "NC(=O)c1[c][nH]c(C2CC2)n1 + [H]", "bond_dissociation_enthalpy_ev": 5.294}

{"substituent": "fluoro", "molecule": "CN(C)N1CCC(F)CC1", "product": "CN(C)N1C[CH]C(F)CC1 + [H]", "bond_dissociation_enthalpy_ev": 4.407}
{"substituent": "trifluoromethyl", "molecule": "CN(C)N1CCC(C(F)(F)F)CC1", "product": "CN(C)N1C[CH]C(C(F)(F)F)CC1 + [H]", "bond_dissociation_enthalpy_ev": 4.413}
{"substituent": "methylsulfonyl", "molecule": "CN(C)N1CCC(S(C)(=O)=O)CC1", "product": "CN(C)N1C[CH]C(S(C)(=O)=O)CC1 + [H]", "bond_dissociation_enthalpy_ev": 4.363}
{"substituent": "chloro", "molecule": "CN(C)N1CCC(Cl)CC1", "product": "CN(C)N1C[CH]C(Cl)CC1 + [H]", "bond_dissociation_enthalpy_ev": 4.316}
{"substituent": "isopropyl", "molecule": "CC(C)C1CCN(N(C)C)CC1", "product": "CC(C)C1[CH]CN(N(C)C)CC1 + [H]", "bond_dissociation_enthalpy_ev": 4.341}

**Proton affinity**

{"substituent": "mercapto", "molecule": "C#CCNC(=O)NCS", "product": "C#CCNC(=[OH+])NCS", "proton_affinity_ev": 9.291}
{"substituent": "hydroxymethyl", "molecule": "C#CCNC(=O)NCCO", "product": "C#CCNC(=[OH+])NCCO", "proton_affinity_ev": 9.870}
{"substituent": "vinyl", "molecule": "C#CCNC(=O)NCC=C", "product": "C#CCNC(=[OH+])NCC=C", "proton_affinity_ev": 9.607}
{"substituent": "methyl", "molecule": "C#CCNC(=O)NCC", "product": "C#CCNC(=[OH+])NCC", "proton_affinity_ev": 9.550}
{"substituent": "phenyl", "molecule": "C#CCNC(=O)NCc1ccccc1", "product": "C#CCNC(=[OH+])NCc1ccccc1", "proton_affinity_ev": 9.677}